Relaxed molecules: calculated positions (Å); atoms in no particular order

atom  x (Å)   y (Å)   z (Å)
H1    -0.066  -0.039  -2.372
O2    -0.670  -1.946  -2.630
H3    0.543   -0.968  -0.070
F4    -2.433  -2.313  -0.138
C5    1.682   1.651   0.186
H6    -0.669  -3.179  -0.413
H7    1.026   0.322   1.661
C8    -0.725  1.199   0.780
O9    2.704   2.377   0.673
C10   0.692   1.286   1.267
F11   -0.896  -2.407  1.412
C12   -0.491  -1.003  -0.422
O13   1.613   1.314   -0.967
C14   -1.093  -2.302  0.069
H15   -1.372  2.026   1.042
H16   3.310   2.526   -0.064
H17   0.783   2.001   2.079
C18   -1.243  0.200   0.065
C19   -0.406  -0.992  -1.943
H20   -2.288  0.247   -0.213

Bonds of each atom but hydrogen, with their lengths:
O2: C19 1.205
F4: C14 1.356
C5: O9 1.345, C10 1.511, O13 1.203
C8: C10 1.501, H15 1.082, C18 1.333
O9: C5 1.345, H16 0.966
C10: C5 1.511, H7 1.094, C8 1.501, H17 1.086
F11: C14 1.361
C12: H3 1.093, C14 1.514, C18 1.500, C19 1.523
O13: C5 1.203
C14: F4 1.356, H6 1.087, F11 1.361, C12 1.514
C18: C8 1.333, C12 1.500, H20 1.082
C19: H1 1.099, O2 1.205, C12 1.523

Double bonds: O2=C19, C5=O13, C8=C18

SMILES: O=C[C@@H](/C=C\CC(=O)O)C(F)F

Atoms in the order of the SMILES: O2, C19, C12, C18, C8, C10, C5, O13, O9, C14, F11, F4

---

atom  x (Å)   y (Å)   z (Å)
H1    4.102   0.771   -0.062
N2    -1.748  -3.200  1.495
H3    -2.136  1.739   -1.757
H4    -0.729  -1.746  2.629
O5    -2.155  -3.688  2.547
N6    0.424   -0.427  0.448
C7    -0.905  -2.054  1.614
O8    -2.027  -3.637  0.380
H9    -1.503  0.143   -2.167
H10   -2.043  0.486   -0.510
H11   2.932   -0.395  0.765
H12   -0.693  -1.918  -0.455
C13   2.132   0.799   -0.782
H14   -0.685  2.081   0.851
C15   3.103   0.371   0.022
C16   -0.223  2.417   -0.088
C17   0.715   0.291   -0.784
H18   2.331   1.553   -1.532
H19   0.786   2.765   0.123
C20   -0.416  -1.484  0.496
H21   0.665   0.031   1.311
H22   0.606   -0.441  -1.589
H23   -0.803  3.259   -0.462
N24   -0.194  1.378   -1.104
C25   -1.538  0.906   -1.390

Bonds of each atom but hydrogen, with their lengths:
N2: O5 1.229, C7 1.428, O8 1.230
O5: N2 1.229
N6: C17 1.455, C20 1.351, H21 1.006
C7: N2 1.428, H4 1.075, C20 1.347
O8: N2 1.230
C13: C15 1.331, C17 1.505, H18 1.082
C15: H1 1.079, H11 1.081, C13 1.331
C16: H14 1.099, H19 1.088, H23 1.089, N24 1.453
C17: N6 1.455, C13 1.505, H22 1.093, N24 1.453
C20: N6 1.351, C7 1.347, H12 1.081
N24: C16 1.453, C17 1.453, C25 1.453
C25: H3 1.089, H9 1.090, H10 1.098, N24 1.453

Double bonds: N2=O8, C7=C20, C13=C15

SMILES: C=C[C@@H](N/C=C/[N+](=O)[O-])N(C)C

Atoms in the order of the SMILES: C15, C13, C17, N6, C20, C7, N2, O8, O5, N24, C25, C16

---

atom  x (Å)   y (Å)   z (Å)
H1    -1.513  -1.102  0.248
C2    0.154   -1.334  1.576
H3    -1.068  -4.230  3.092
C4    -0.860  -3.182  2.929
C5    -0.441  -0.887  0.240
H6    -1.914  0.518   -1.416
C7    -0.158  -2.767  1.876
C8    -0.367  3.043   -2.662
H9    2.914   0.635   -1.156
C10   -0.244  0.596   -0.071
C11   -0.905  0.939   -1.413
H12   -1.585  2.988   -0.969
H13   -0.458  4.111   -2.796
H14   1.298   2.050   -0.365
H15   2.173   -0.716  -0.655
H16   -0.742  1.175   0.716
H17   0.244   2.499   -3.371
H18   0.207   -3.499  1.163
C19   -0.986  2.410   -1.666
C20   1.228   1.006   -0.060
H21   -0.017  -1.485  -0.572
H22   1.613   0.945   0.963
H23   -0.231  -0.703  2.380
H24   1.239   -1.200  1.560
H25   -0.342  0.455   -2.214
H26   -1.242  -2.479  3.658
N27   2.006   0.215   -1.015

Bonds of each atom but hydrogen, with their lengths:
C2: C5 1.529, C7 1.497, H23 1.092, H24 1.093
C4: H3 1.081, C7 1.332, H26 1.082
C5: H1 1.093, C2 1.529, C10 1.528, H21 1.094
C7: C2 1.497, C4 1.332, H18 1.085
C8: H13 1.080, H17 1.083, C19 1.333
C10: C5 1.528, C11 1.535, H16 1.097, C20 1.528
C11: H6 1.093, C10 1.535, C19 1.495, H25 1.092
C19: C8 1.333, C11 1.495, H12 1.086
C20: C10 1.528, H14 1.090, H22 1.095, N27 1.464
N27: H9 1.010, H15 1.012, C20 1.464

Double bonds: C4=C7, C8=C19

SMILES: C=CCC[C@@H](CN)CC=C

Atoms in the order of the SMILES: C4, C7, C2, C5, C10, C20, N27, C11, C19, C8

---

atom  x (Å)   y (Å)   z (Å)
C1    0.610   1.434   -0.873
H2    2.573   -0.051  -1.543
H3    -0.234  2.308   1.608
C4    -0.566  2.334   -0.514
C5    -0.925  1.862   0.891
H6    1.567   -1.379  -2.162
C7    -0.715  0.326   0.863
N8    1.257   -0.858  -0.120
N9    -2.470  -1.993  2.680
H10   -1.935  2.127   1.199
N11   -2.274  -1.266  1.820
H12   -0.144  0.018   1.738
C13   2.117   -1.003  -1.284
C14   -2.004  -0.445  0.858
C15   0.766   -2.172  0.267
H16   1.495   1.731   -0.305
H17   1.615   -2.830  0.447
H18   0.184   -2.116  1.183
H19   -1.397  2.153   -1.201
H20   0.135   -2.624  -0.515
C21   0.155   0.053   -0.399
H22   -2.753  -0.367  0.087
H23   0.857   1.456   -1.934
H24   2.912   -1.710  -1.053
H25   -0.499  -0.381  -1.179
H26   -0.326  3.395   -0.561

Bonds of each atom but hydrogen, with their lengths:
C1: C4 1.524, H16 1.093, C21 1.529, H23 1.090
C4: C1 1.524, C5 1.525, H19 1.093, H26 1.089
C5: H3 1.091, C4 1.525, C7 1.551, H10 1.089
C7: C5 1.551, H12 1.089, C14 1.502, C21 1.557
N8: C13 1.454, C15 1.455, C21 1.457
N9: N11 1.143
N11: N9 1.143, C14 1.293
C13: H2 1.087, H6 1.102, N8 1.454, H24 1.089
C14: C7 1.502, N11 1.293, H22 1.078
C15: N8 1.455, H17 1.089, H18 1.087, H20 1.102
C21: C1 1.529, C7 1.557, N8 1.457, H25 1.107

Double bonds: N9=N11, N11=C14

SMILES: CN(C)[C@@H]1CCC[C@H]1C=[N+]=[N-]

Atoms in the order of the SMILES: C15, N8, C13, C21, C1, C4, C5, C7, C14, N11, N9

---

atom  x (Å)   y (Å)   z (Å)
C1    1.985   -2.244  -0.694
H2    -1.089  -0.292  1.639
H3    -1.722  2.747   1.653
O4    1.509   0.271   -1.837
C5    0.567   -0.151  -1.203
C6    -0.765  0.737   1.674
H7    -1.533  -0.024  -0.840
C8    0.655   -1.563  -0.597
C9    -1.714  1.785   1.164
H10   2.305   -2.285  -1.733
H11   2.734   -1.655  -0.164
H12   0.300   2.140   0.341
C13   -0.504  1.417   0.358
H14   -0.131  0.994   2.509
C15   -0.679  0.646   -0.932
H16   1.914   -3.239  -0.270
H17   -0.831  1.329   -1.768
H18   -2.673  1.452   0.795
O19   -0.327  -2.063  -0.095

Bonds of each atom but hydrogen, with their lengths:
C1: C8 1.497, H10 1.088, H11 1.090, H16 1.084
O4: C5 1.211
C5: O4 1.211, C8 1.539, C15 1.504
C6: H2 1.079, C9 1.503, C13 1.504, H14 1.079
C8: C1 1.497, C5 1.539, O19 1.211
C9: H3 1.079, C6 1.503, C13 1.500, H18 1.080
C13: C6 1.504, C9 1.500, H12 1.081, C15 1.513
C15: C5 1.504, H7 1.089, C13 1.513, H17 1.090
O19: C8 1.211

Double bonds: O4=C5, C8=O19

SMILES: CC(=O)C(=O)CC1CC1

Atoms in the order of the SMILES: C1, C8, O19, C5, O4, C15, C13, C9, C6

---

atom  x (Å)   y (Å)   z (Å)
H1    -0.646  -4.776  2.342
H2    -0.318  -0.262  -1.789
H3    3.736   2.607   -1.649
H4    0.742   -0.194  2.295
C5    -1.550  -4.246  2.045
H6    1.811   3.937   -2.520
H7    0.241   -2.473  3.066
C8    -0.315  1.123   0.212
H9    2.625   1.546   -0.787
H10   -0.157  1.879   0.970
C11   0.001   -0.786  1.774
C12   1.650   2.927   -2.142
H13   -2.173  -0.610  -0.809
C14   -0.284  -2.072  2.207
H15   -2.207  -4.204  2.914
C16   -0.648  -0.237  0.661
H17   2.770   3.235   -0.314
C18   -1.229  -2.864  1.552
H19   -2.052  -4.830  1.276
H20   0.217   3.529   -0.636
C21   2.761   2.557   -1.169
H22   -0.484  3.210   -2.221
O23   -0.177  0.631   -2.122
C24   -1.608  -1.024  0.017
C25   -0.112  1.488   -1.063
H26   1.671   2.259   -3.003
H27   -2.638  -2.901  -0.062
C28   -1.887  -2.316  0.454
C29   0.261   2.866   -1.501

Bonds of each atom but hydrogen, with their lengths:
C5: H1 1.089, H15 1.090, C18 1.502, H19 1.088
C8: H10 1.082, C16 1.470, C25 1.342
C11: H4 1.082, C14 1.387, C16 1.400
C12: H6 1.090, C21 1.522, H26 1.090, C29 1.531
C14: H7 1.084, C11 1.387, C18 1.396
C16: C8 1.470, C11 1.400, C24 1.398
C18: C5 1.502, C14 1.396, C28 1.392
C21: H3 1.088, H9 1.089, C12 1.522, H17 1.091
O23: H2 0.963, C25 1.364
C24: H13 1.083, C16 1.398, C28 1.392
C25: C8 1.342, O23 1.364, C29 1.493
C28: C18 1.392, C24 1.392, H27 1.083
C29: C12 1.531, H20 1.091, H22 1.092, C25 1.493

Double bond: C8=C25
Aromatic bonds: C11:C14, C11:C16, C14:C18, C16:C24, C18:C28, C24:C28

SMILES: CCC/C(O)=C/c1ccc(C)cc1

Atoms in the order of the SMILES: C21, C12, C29, C25, O23, C8, C16, C24, C28, C18, C5, C14, C11

---

atom  x (Å)   y (Å)   z (Å)
H1    3.087   1.863   1.304
H2    -0.115  -2.513  1.585
O3    -1.840  -1.580  1.183
H4    2.856   3.015   -0.009
C5    0.693   -0.253  0.740
H6    3.393   0.654   -2.082
H7    -3.750  0.278   0.931
H8    1.599   2.806   1.208
O9    0.111   -1.297  -0.049
H10   -0.900  -3.016  0.036
H11   -0.468  2.220   -1.029
C12   -2.883  -1.553  0.316
C13   0.288   1.660   -1.581
H14   0.740   2.339   -2.307
H15   3.597   -0.443  -0.717
H16   2.399   -0.801  -1.961
H17   -4.232  -1.102  1.907
C18   2.348   2.278   0.616
H19   1.390   -0.687  1.468
O20   -2.870  -2.083  -0.762
C21   -0.643  -2.188  0.688
H22   -0.217  0.865   -2.129
H23   -4.900  -0.898  0.263
C24   -4.026  -0.774  0.891
H25   -0.086  0.266   1.308
Si26  1.567   0.943   -0.431
C27   2.860   0.003   -1.387

Bonds of each atom but hydrogen, with their lengths:
O3: C12 1.357, C21 1.431
C5: O9 1.432, H19 1.097, H25 1.095, Si26 1.888
O9: C5 1.432, C21 1.380
C12: O3 1.357, O20 1.201, C24 1.498
C13: H11 1.091, H14 1.092, H22 1.090, Si26 1.863
C18: H1 1.092, H4 1.092, H8 1.091, Si26 1.868
O20: C12 1.201
C21: H2 1.090, O3 1.431, O9 1.380, H10 1.085
C24: H7 1.088, C12 1.498, H17 1.087, H23 1.083
Si26: C5 1.888, C13 1.863, C18 1.868, C27 1.863
C27: H6 1.091, H15 1.091, H16 1.090, Si26 1.863

Double bond: C12=O20

SMILES: CC(=O)OCOC[Si](C)(C)C

Atoms in the order of the SMILES: C24, C12, O20, O3, C21, O9, C5, Si26, C27, C13, C18

---

atom  x (Å)   y (Å)   z (Å)
O1    1.982   -0.340  -1.472
H2    2.851   1.527   -3.066
C3    3.067   1.957   -2.091
O4    1.909   1.897   -1.253
O5    -1.523  -2.713  0.928
O6    -1.409  -0.453  0.993
H7    0.039   -1.435  -0.142
H8    -3.883  -0.842  1.675
H9    3.305   3.010   -2.180
H10   3.890   1.411   -1.637
C11   0.276   0.683   -0.148
H12   -2.858  -0.951  3.098
C13   1.462   0.651   -1.018
C14   -3.157  -1.468  2.188
C15   -0.306  -0.467  0.187
C16   -1.962  -1.670  1.313
H17   -3.591  -2.431  2.428
H18   -0.094  1.634   0.200

Bonds of each atom but hydrogen, with their lengths:
O1: C13 1.208
C3: H2 1.087, O4 1.431, H9 1.083, H10 1.087
O4: C3 1.431, C13 1.344
O5: C16 1.195
O6: C15 1.366, C16 1.375
C11: C13 1.471, C15 1.332, H18 1.078
C13: O1 1.208, O4 1.344, C11 1.471
C14: H8 1.087, H12 1.088, C16 1.495, H17 1.083
C15: O6 1.366, H7 1.079, C11 1.332
C16: O5 1.195, O6 1.375, C14 1.495

Double bonds: O1=C13, O5=C16, C11=C15

SMILES: COC(=O)/C=C/OC(C)=O

Atoms in the order of the SMILES: C3, O4, C13, O1, C11, C15, O6, C16, C14, O5